## Reaction enthalpies from bond strengths (computed, gas phase, 298.15 K, bond dissociation enthalpies in kJ/mol, ±2 kJ/mol)

CCCCC(C)Br + hydrogen peroxide (OO) → water (O) + CC(Br)CCCCO
Broken: H-C in CCCCC(C)Br 424, O-O in hydrogen peroxide (OO) 210
Formed: H-O in water (O) 496, C-O in CC(Br)CCCCO 394
ΔH = 634 - 890 = -256 kJ/mol

CCCCC(C)C(C)C + chlorine (ClCl) → CC(C)C(C)Cl + CCCCCl
Broken: C-C in CCCCC(C)C(C)C 359, Cl-Cl in chlorine (ClCl) 242
Formed: C-Cl in CC(C)C(C)Cl 358, C-Cl in CCCCCl 356
ΔH = 601 - 714 = -113 kJ/mol

CCCCC(C)CC + hydrogen sulfide (S) → CCCCS + butane (CCCC)
Broken: C-C in CCCCC(C)CC 362, S-H in hydrogen sulfide (S) 380
Formed: C-S in CCCCS 312, C-H in butane (CCCC) 413
ΔH = 742 - 725 = 17 kJ/mol

CCCCC(C)Cc1ccccc1 + chlorine (ClCl) → CC(Cl)CCC(C)Cc1ccccc1 + hydrogen chloride (Cl)
Broken: C-H in CCCCC(C)Cc1ccccc1 411, Cl-Cl in chlorine (ClCl) 242
Formed: C-Cl in CC(Cl)CCC(C)Cc1ccccc1 357, H-Cl in hydrogen chloride (Cl) 431
ΔH = 653 - 788 = -135 kJ/mol

CCCCC(C)F + hydrogen ([H][H]) → CCCC(C)F + methane (C)
Broken: C-C in CCCCC(C)F 374, H-H in hydrogen ([H][H]) 435
Formed: C-H in CCCC(C)F 425, C-H in methane (C) 438
ΔH = 809 - 863 = -54 kJ/mol